## Geometry, calculated (isolated molecules, Å, at the energy minimum)

### N#CCCC(=S)OCC=O, C6H7NO2S

17
C6H7NO2S
C -1.574 1.661 0.323
C 1.513 -1.027 -0.502
H -0.082 -2.485 -0.349
H -2.454 1.318 0.869
S -1.376 -0.968 1.672
O -0.982 0.610 -0.414
H 1.631 0.022 -0.767
N 3.041 -2.494 -2.039
H 1.828 -1.141 0.534
H -1.005 3.084 1.915
C 0.044 -1.452 -0.656
O 0.560 1.932 1.378
C -0.590 2.273 1.292
H -1.870 2.415 -0.406
C 2.381 -1.837 -1.354
H -0.257 -1.343 -1.697
C -0.809 -0.567 0.203

Rotational constants (GHz): 1.829, 0.649, 0.561

### N#CCCC(=S)OCCc1ccccc1, C12H13NOS

28
C12H13NOS
H 1.382 -3.123 -1.960
H 0.224 1.942 -2.036
H 2.457 -2.655 0.293
C 1.557 -2.136 -0.034
H 0.575 3.468 2.389
C 1.501 -2.118 -1.567
N -0.516 -3.338 1.021
H -0.734 0.833 -3.056
C -0.394 2.420 0.790
H 0.440 1.560 3.961
H -0.331 3.260 0.108
O 0.598 0.005 -1.711
C 0.381 -1.254 -2.085
C -0.992 1.231 0.369
H -2.127 1.923 -1.319
C 0.119 2.540 2.076
H 2.441 -1.701 -1.930
C 0.402 -2.810 0.558
H -0.628 -0.557 3.231
H -1.539 -0.759 0.955
C -1.493 1.078 -1.042
H 1.595 -1.118 0.355
C -0.558 0.282 2.553
S -0.874 -1.808 -2.960
C -0.359 1.024 -2.053
H -2.095 0.176 -1.131
C 0.042 1.467 2.960
C -1.073 0.168 1.265

Rotational constants (GHz): 0.777, 0.420, 0.327

### N#CCCC(=S)OC[N+](=O)[O-], C5H6N2O3S

17
C5H6N2O3S
N -3.015 -2.419 -0.590
O 1.253 3.856 0.879
C -0.509 -2.132 -1.295
C -1.915 -2.288 -0.919
O 2.141 2.076 -0.000
H 0.480 1.974 2.468
H 0.182 -1.865 0.742
O 0.392 0.498 1.113
H 1.342 -1.397 -0.485
N 1.325 2.656 0.684
S -0.911 0.968 -1.140
H -0.080 -3.123 -1.432
C -0.098 0.064 -0.075
C 0.280 -1.381 -0.230
C 0.275 1.847 1.412
H -0.462 -1.605 -2.246
H -0.679 2.271 1.116

Rotational constants (GHz): 2.442, 0.482, 0.466